**Computed bond dissociation enthalpy by substituent (gas phase, 298.15 K, from a machine-learned potential, ±2 kJ/mol)**

substituent: molecule | product | bond dissociation enthalpy (kJ/mol)
- aminomethyl: COC(=O)c1ccc(CN)cc1 | COC(=O)c1[c]cc(CN)cc1 + [H] | 474.2
- methoxy: COC(=O)c1ccc(OC)cc1 | COC(=O)c1[c]cc(OC)cc1 + [H] | 474.8
- methyl: COC(=O)c1ccc(C)cc1 | COC(=O)c1[c]cc(C)cc1 + [H] | 474.9
- dimethylphosphoryl: COC(=O)c1ccc(P(C)(C)=O)cc1 | COC(=O)c1[c]cc(P(C)(C)=O)cc1 + [H] | 475.8
- hydroxy: COC(=O)c1ccc(O)cc1 | COC(=O)c1[c]cc(O)cc1 + [H] | 475.9
- ethynyl: C#Cc1ccc(C(=O)OC)cc1 | C#Cc1c[c]c(C(=O)OC)cc1 + [H] | 476.6
- carboxy: COC(=O)c1ccc(C(=O)O)cc1 | COC(=O)c1[c]cc(C(=O)O)cc1 + [H] | 477.4
- methylsulfonyl: COC(=O)c1ccc(S(C)(=O)=O)cc1 | COC(=O)c1[c]cc(S(C)(=O)=O)cc1 + [H] | 477.7